Geometry, calculated (isolated molecules, Å, at the energy minimum)

NS(=O)(=O)[C@H]1CCC[C@H]2CCCC[C@@H](C(=O)O)[C@@H]21, C12H21NO4S

39
NS(=O)(=O)[C@H]1CCC[C@H]2CCCC[C@@H](C(=O)O)[C@@H]21 C12H21NO4S
H 2.28 -0.83 0.66
C -0.36 0.35 1.37
C 1.73 -1.69 0.28
C -0.14 1.76 1.88
O -0.84 2.00 3.00
H -1.42 0.15 1.46
H 1.73 -0.61 -2.21
H 2.41 -2.22 -0.38
H -0.65 2.91 3.25
H -0.73 4.07 -1.64
C 0.52 -1.20 -0.54
C 0.06 0.22 -0.12
C -0.28 -0.87 -2.91
H 0.91 0.89 -0.29
H -0.15 -0.25 3.39
S -1.76 2.30 -0.84
C 0.19 -2.04 2.26
H 0.08 1.24 -2.78
C -1.09 0.65 -1.08
H 0.17 -2.53 3.23
H -0.32 -1.89 -0.38
H 1.38 -0.26 2.55
H 0.07 3.45 -0.27
H 0.00 -0.92 -3.96
N -0.46 3.26 -1.12
C 0.88 -1.27 -2.02
C 0.33 -0.53 2.45
O -2.68 2.57 -1.91
C -0.72 0.53 -2.56
H 1.06 -3.59 1.04
C 1.34 -2.61 1.43
O -2.22 2.41 0.51
H -1.58 0.83 -3.16
H 2.21 -2.77 2.07
H -1.96 0.03 -0.87
H 1.21 -2.28 -2.25
H -1.11 -1.57 -2.77
H -0.77 -2.25 1.78
O 0.64 2.57 1.43

Rotational constants (GHz): 0.522, 0.373, 0.250

NS(=O)(=O)[C@H]1CCC[C@H]2CCOCC[C@H]21, C10H19NO3S

34
NS(=O)(=O)[C@H]1CCC[C@H]2CCOCC[C@H]21 C10H19NO3S
H 1.98 -1.06 -0.92
H -0.13 -0.54 2.16
H -1.64 -2.23 2.17
C 0.10 1.40 0.27
H 2.11 0.87 0.80
H 0.29 -2.61 -0.93
H -0.62 0.06 -2.05
H -2.58 -1.94 -1.70
H -1.00 4.22 1.54
C 1.43 -0.37 -1.58
C -0.13 -1.03 1.18
H -0.63 -3.16 1.07
H -1.56 0.10 0.10
H 1.47 1.72 -2.06
H -0.39 2.05 -0.46
C 1.93 1.04 -1.35
H -0.31 -2.29 -2.54
C -0.43 -2.01 -1.49
S -0.39 2.11 1.83
C -0.48 -0.01 0.09
O -2.19 -2.07 0.26
C 1.60 1.50 0.07
H 0.88 -1.41 1.03
C -1.84 -2.42 -1.07
H 0.49 4.09 2.29
C -1.14 -2.20 1.21
H 1.64 -0.69 -2.60
N -0.13 3.72 1.58
H 1.94 2.52 0.23
O 0.53 1.70 2.86
H 3.01 1.09 -1.51
H -1.93 -3.51 -1.19
O -1.80 1.91 1.98
C -0.07 -0.54 -1.31

Rotational constants (GHz): 0.856, 0.429, 0.331

NS(=O)(=O)[C@H]1CCC[C@H]2CCOCC[C@@H]21, C10H19NO3S

34
NS(=O)(=O)[C@H]1CCC[C@H]2CCOCC[C@@H]21 C10H19NO3S
H 0.87 -1.54 2.64
H 2.23 -0.79 0.03
H 1.69 2.87 0.38
C -0.89 1.16 -2.32
C 1.34 -1.09 0.59
H 3.03 0.91 1.30
H 2.60 -1.37 2.32
H -3.62 -1.72 0.29
H 0.34 2.34 1.38
H 1.18 -2.14 0.39
O -0.77 -3.17 0.47
H 1.53 0.93 -1.04
N -2.68 -1.61 0.64
H -2.42 0.23 -1.16
H 0.06 -1.46 -1.69
C 2.15 1.34 1.79
C 0.69 1.13 -0.36
C 1.61 -0.96 2.08
C -0.33 1.95 -1.15
C -1.59 -0.08 -1.80
C 0.15 -0.24 0.11
O -2.31 -2.90 -1.46
H -0.08 0.88 -3.00
S -1.59 -2.34 -0.36
H 2.51 2.10 2.49
H -1.16 2.23 -0.48
H -1.59 1.77 -2.89
H 0.14 2.87 -1.49
H -0.54 -0.06 0.94
C 1.20 1.98 0.80
H -2.02 -0.67 -2.62
O 1.50 0.36 2.58
C -0.64 -0.96 -1.00
H -2.58 -1.95 1.59

Rotational constants (GHz): 0.811, 0.444, 0.324